## Conformers (computed, isolated molecules, atoms numbered as in the SMILES, hydrogens last, ±0.1 kcal/mol)

### CC(=O)CCO[SiH2]c1ccccc1

| conformer | shape | energy above the lowest (kcal/mol) |
| --- | --- | --- |
| 1 | C1-C2-C4-C5 -161°; C2-C4-C5-O6 81°; C4-C5-O6-Si7 -77°; C5-O6-Si7-C8 80°; O6-Si7-C8-C9 53° | 0.00 |
| 2 | C1-C2-C4-C5 166°; C2-C4-C5-O6 -71°; C4-C5-O6-Si7 106°; C5-O6-Si7-C8 36°; O6-Si7-C8-C9 83° | 0.76 |
| 3 | C1-C2-C4-C5 108°; C2-C4-C5-O6 -63°; C4-C5-O6-Si7 -175°; C5-O6-Si7-C8 58°; O6-Si7-C8-C9 66° | 1.92 |
| 4 | C1-C2-C4-C5 48°; C2-C4-C5-O6 60°; C4-C5-O6-Si7 -165°; C5-O6-Si7-C8 63°; O6-Si7-C8-C9 72° | 2.06 |
| 5 | C1-C2-C4-C5 174°; C2-C4-C5-O6 180°; C4-C5-O6-Si7 174°; C5-O6-Si7-C8 59°; O6-Si7-C8-C9 51° | 2.14 |

### C=COC(=O)CCc1ccccc1

| conformer | shape | energy above the lowest (kcal/mol) |
| --- | --- | --- |
| 1 | C1-C2-O3-C4 180°; C2-O3-C4-O5 1°; O3-C4-C6-C7 -153°; C4-C6-C7-C8 70°; C6-C7-C8-C9 -95° | 0.00 |
| 2 | C1-C2-O3-C4 -179°; C2-O3-C4-O5 -1°; O3-C4-C6-C7 154°; C4-C6-C7-C8 -72°; C6-C7-C8-C9 93° | 0.01 |
| 3 | C1-C2-O3-C4 178°; C2-O3-C4-O5 -1°; O3-C4-C6-C7 146°; C4-C6-C7-C8 -69°; C6-C7-C8-C9 94° | 0.05 |
| 4 | C1-C2-O3-C4 180°; C2-O3-C4-O5 0°; O3-C4-C6-C7 180°; C4-C6-C7-C8 -180°; C6-C7-C8-C9 89° | 0.29 |

### Fc1cccc(CCC2CC2)c1

| conformer | shape | energy above the lowest (kcal/mol) |
| --- | --- | --- |
| 1 | C5-C6-C7-C8 77°; C6-C7-C8-C9 63°; C7-C8-C9-C10 82° | 0.00 |
| 2 | C5-C6-C7-C8 -87°; C6-C7-C8-C9 180°; C7-C8-C9-C10 83° | 0.18 |
| 3 | C5-C6-C7-C8 105°; C6-C7-C8-C9 -64°; C7-C8-C9-C10 86° | 0.23 |
| 4 | C5-C6-C7-C8 173°; C6-C7-C8-C9 -178°; C7-C8-C9-C10 -153° | 1.21 |

### NC[C@@H]1CCCCS1

| conformer | shape | energy above the lowest (kcal/mol) |
| --- | --- | --- |
| 1 | H9-N1-C2-C3 -60°; N1-C2-C3-C4 -175°; C2 on C3 equatorial | 0.00 |
| 2 | H9-N1-C2-C3 -178°; N1-C2-C3-C4 -170°; C2 on C3 equatorial | 0.17 |
| 3 | H9-N1-C2-C3 -61°; N1-C2-C3-C4 60°; C2 on C3 equatorial | 0.53 |
| 4 | H9-N1-C2-C3 62°; N1-C2-C3-C4 56°; C2 on C3 equatorial | 0.68 |
| 5 | H9-N1-C2-C3 63°; N1-C2-C3-C4 179°; C2 on C3 equatorial | 1.85 |